Computed conformers (gas phase, atoms numbered as in the SMILES, hydrogens last, machine-learned potential, ±0.1 kcal/mol)

C[S@](=O)C/N=C/c1ccccc1:

conformer: shape | relative energy (kcal/mol)
1: C1-S2-C4-N5 56°; S2-C4-N5-C6 81°; N5-C6-C7-C8 -1° | 0.00
2: C1-S2-C4-N5 -62°; S2-C4-N5-C6 -103°; N5-C6-C7-C8 3° | 1.53
3: C1-S2-C4-N5 180°; S2-C4-N5-C6 -88°; N5-C6-C7-C8 -178° | 1.72

CSc1cc(C(=O)Nc2cccnc2)sc1NN:

1: C1-S2-C3-C4 -101°; C4-C5-C6-O7 -174°; C5-C6-N8-C9 179°; C6-N8-C9-C10 8°; S15-C16-N17-N18 -23° | 0.00
2: C1-S2-C3-C4 78°; C4-C5-C6-O7 -170°; C5-C6-N8-C9 179°; C6-N8-C9-C10 7°; S15-C16-N17-N18 -25° | 1.20
3: C1-S2-C3-C4 -99°; C4-C5-C6-O7 -2°; C5-C6-N8-C9 -180°; C6-N8-C9-C10 -2°; S15-C16-N17-N18 -25° | 1.30
4: C1-S2-C3-C4 -101°; C4-C5-C6-O7 -175°; C5-C6-N8-C9 179°; C6-N8-C9-C10 -170°; S15-C16-N17-N18 -23° | 1.41